**Geometry and vibrations, calculated (gas phase, Å, at the energy minimum)**

**Nc1cncc(Cc2ccccc2)c1, C12H12N2**

26
Nc1cncc(Cc2ccccc2)c1 C12H12N2
H -0.529 3.530 -1.159
C -1.012 -1.036 0.898
C 2.724 -1.566 0.466
N -2.393 -0.223 -2.520
H -2.422 1.581 -3.507
H 0.956 -2.111 -0.618
C -1.498 1.799 -1.574
C 1.353 -1.607 0.254
H -1.276 3.508 -2.642
C -2.127 1.076 -2.594
H -0.634 1.623 0.387
H 0.328 0.135 2.964
H -1.339 -2.070 0.774
H 3.391 -2.046 -0.235
C -1.134 1.108 -0.425
H -2.264 -1.927 -1.370
C -1.406 -0.253 -0.329
C 0.474 -0.997 1.152
H -1.536 -0.638 1.769
N -1.305 3.175 -1.692
H 4.307 -0.876 1.746
H 2.766 0.222 3.342
C 3.240 -0.907 1.580
C 2.375 -0.292 2.475
C 0.999 -0.339 2.260
C -2.037 -0.869 -1.405

Harmonic vibrations (cm^-1): 15, 20, 54, 180, 210, 225, 264, 274, 331, 404, 410, 453, 468, 531, 549, 568, 627, 630, 655, 710, 724, 734, 785, 826, 859, 881, 908, 923, 934, 944, 987, 996, 1005, 1019, 1039, 1050, 1098, 1110, 1170, 1178, 1189, 1199, 1209, 1230, 1280, 1307, 1335, 1354, 1363, 1367, 1479, 1483, 1490, 1512, 1533, 1623, 1633, 1647, 1654, 1668, 3041, 3087, 3147, 3159, 3165, 3169, 3171, 3186, 3195, 3207, 3565, 3667
Zero-point energy: 562.6 kJ/mol
Entropy at 298.15 K (vibrations below 60 cm^-1 counted as 60): 447.2 J/(mol K)
Rotational constants (GHz): 1.398, 0.392, 0.359

**C[C@@H](N)CCS, C4H11NS**

17
C[C@@H](N)CCS C4H11NS
H 1.402 2.208 -0.678
H 1.852 -1.169 -0.888
H -1.837 2.034 -0.848
H -1.658 -0.361 -0.260
C 0.403 -0.374 0.319
H -0.601 1.234 -1.812
C -0.923 0.350 0.135
C -0.866 1.544 -0.806
H -0.463 -2.291 0.818
S 0.291 2.847 -0.297
C 0.236 -1.571 1.248
H 0.349 -1.391 -1.452
H -0.149 -1.264 2.221
H -1.285 0.670 1.113
N 0.953 -0.716 -0.995
H 1.189 -2.077 1.404
H 1.105 0.325 0.778

Harmonic vibrations (cm^-1): 50, 129, 226, 250, 262, 297, 298, 393, 452, 511, 684, 719, 830, 886, 913, 941, 1001, 1036, 1054, 1127, 1147, 1191, 1254, 1301, 1332, 1351, 1401, 1409, 1425, 1464, 1478, 1501, 1504, 1657, 2706, 3003, 3023, 3050, 3074, 3077, 3101, 3107, 3139, 3478, 3567
Zero-point energy: 393.6 kJ/mol
Entropy at 298.15 K (vibrations below 60 cm^-1 counted as 60): 366.3 J/(mol K)
Rotational constants (GHz): 5.103, 1.438, 1.379

**COC(=O)C/C(=N/O)C(F)(F)F, C5H6F3NO3**

18
COC(=O)C/C(=N/O)C(F)(F)F C5H6F3NO3
H 0.038 1.508 -0.962
H -2.370 -2.547 -2.400
N -1.212 -1.251 -1.772
H 3.671 1.465 1.540
O 0.730 -0.716 1.162
H 2.300 0.870 2.519
C -2.192 0.072 0.060
F -1.776 1.088 0.829
C 0.200 0.434 -0.888
H 0.793 0.127 -1.747
H 3.272 -0.276 1.580
C 0.992 0.146 0.366
C -1.091 -0.318 -0.911
O -2.445 -1.877 -1.718
F -3.279 0.495 -0.588
F -2.545 -0.922 0.861
C 2.873 0.735 1.607
O 2.042 0.969 0.461

Harmonic vibrations (cm^-1): 32, 56, 64, 101, 148, 168, 199, 232, 274, 297, 317, 354, 384, 427, 514, 516, 551, 608, 657, 691, 764, 793, 915, 946, 1024, 1045, 1148, 1187, 1199, 1215, 1217, 1233, 1247, 1363, 1384, 1430, 1460, 1481, 1497, 1508, 1716, 1805, 3069, 3080, 3133, 3153, 3186, 3842
Zero-point energy: 320.8 kJ/mol
Entropy at 298.15 K (vibrations below 60 cm^-1 counted as 60): 459.3 J/(mol K)
Rotational constants (GHz): 1.735, 0.571, 0.512

**O=C/C=C/C=C/Cl, C5H5ClO**

12
O=C/C=C/C=C/Cl C5H5ClO
C 0.214 -0.417 -1.222
O -0.676 2.428 2.571
C 0.448 -1.669 -1.632
H 0.186 0.390 -1.942
C -0.456 1.345 2.075
Cl 0.708 -2.071 -3.279
H -0.401 0.436 2.701
H 0.490 -2.513 -0.961
C -0.004 -0.110 0.173
H 0.032 -0.936 0.877
C -0.246 1.126 0.644
H -0.294 1.991 -0.006

Harmonic vibrations (cm^-1): 69, 96, 172, 219, 264, 326, 368, 498, 589, 795, 868, 869, 950, 1004, 1024, 1131, 1178, 1210, 1294, 1317, 1324, 1418, 1623, 1680, 1745, 2924, 3144, 3187, 3189, 3209
Zero-point energy: 225.4 kJ/mol
Entropy at 298.15 K (vibrations below 60 cm^-1 counted as 60): 362.3 J/(mol K)
Rotational constants (GHz): 24.711, 0.570, 0.558

**O=C/C=C\C=C/Cl, C5H5ClO**

12
O=C/C=C\C=C/Cl C5H5ClO
O 0.491 -2.094 -1.094
H -0.833 -0.315 3.010
Cl -0.892 1.999 2.529
C 0.377 0.279 -1.400
H -0.124 1.771 -0.030
C 0.598 -1.118 -1.808
C -0.258 -0.132 0.973
H -0.137 -1.199 0.869
C -0.644 0.333 2.169
C 0.001 0.705 -0.175
H 0.535 1.016 -2.177
H 0.885 -1.244 -2.866

Harmonic vibrations (cm^-1): 51, 106, 150, 191, 312, 379, 460, 599, 726, 763, 812, 834, 950, 974, 1019, 1025, 1092, 1211, 1270, 1348, 1431, 1456, 1603, 1654, 1743, 2948, 3171, 3188, 3217, 3235
Zero-point energy: 226.8 kJ/mol
Entropy at 298.15 K (vibrations below 60 cm^-1 counted as 60): 361.7 J/(mol K)
Rotational constants (GHz): 7.421, 0.903, 0.805

**C[C@@H](Br)CCS, C4H9BrS**

15
C[C@@H](Br)CCS C4H9BrS
C -0.355 0.399 -0.620
H -0.643 1.416 -0.341
H -2.194 -0.871 1.021
H -1.200 -0.048 -1.150
H 1.083 -0.526 -1.947
Br 0.436 -2.198 0.289
C -1.367 -0.396 1.546
C 0.839 0.460 -1.560
H 0.713 0.064 1.214
H -1.181 -0.944 2.467
S 2.337 1.181 -0.831
H -1.657 0.624 1.800
H 2.716 0.093 -0.152
C -0.132 -0.355 0.674
H 0.604 1.100 -2.410

Harmonic vibrations (cm^-1): 48, 129, 190, 246, 274, 283, 314, 360, 496, 552, 687, 740, 880, 915, 996, 1016, 1071, 1117, 1146, 1184, 1248, 1290, 1325, 1345, 1405, 1418, 1467, 1473, 1494, 1504, 2701, 3023, 3039, 3069, 3081, 3109, 3122, 3136, 3142
Zero-point energy: 323.2 kJ/mol
Entropy at 298.15 K (vibrations below 60 cm^-1 counted as 60): 377.7 J/(mol K)
Rotational constants (GHz): 2.604, 1.029, 0.845